Reaction thermochemistry (calculated, isolated molecules, 298.15 K, from a machine-learned potential, ±0.7 kcal/mol)

reaction	type	reaction enthalpy (kcal/mol)	Gibbs energy of reaction (kcal/mol)
C=Cc1cc(C(=O)O)n[nH]1 + Br = CC(Br)c1cc(C(=O)O)n[nH]1	addition of hydrogen bromide to the C=C bond	-16.0	-4.9
C=Cc1cc(C(=O)O)n[nH]1 + ClCl = C=Cc1[nH]nc(C(=O)O)c1Cl + Cl	chlorination of the aromatic ring	-24.0	-23.5
C=Cc1cc(C(=O)O)n[nH]1 + [H][H] = CCc1cc(C(=O)O)n[nH]1	hydrogenation of the C=C bond	-28.7	-20.2
C=Cc1cc(C(=O)O)n[nH]1 + O[N+](=O)[O-] = C=Cc1[nH]nc(C(=O)O)c1[N+](=O)[O-] + O	nitration of the aromatic ring with nitric acid	-20.2	-18.2